Reaction enthalpies from bond strengths, computed (isolated molecules, 298.15 K, bond dissociation enthalpies in kcal/mol, from a machine-learned potential, ±0.5 kcal/mol):

O=C1CC(Cl)CN1F + BrBr -> O=C1CC(Cl)(Br)CN1F + Br: ΔH -6.6 kcal/mol
  broken: C-H in O=C1CC(Cl)CN1F 96.7, Br-Br in BrBr 46.0
  formed: C-Br in O=C1CC(Cl)(Br)CN1F 62.1, H-Br in Br 87.2